**Calculated reaction energies (isolated molecules, 298.15 K, from a machine-learned potential, ±0.03 eV)**

reaction: type; ΔH (eV); Gibbs energy of reaction (eV)
CN(C=O)C[Si](C)(C)C + ClCl = CN(C=O)C(Cl)[Si](C)(C)C + Cl: chlorination of a saturated carbon; -1.352; -1.329
CN(C=O)C[Si](C)(C)C + O = CNC[Si](C)(C)C + O=CO: hydrolysis of the C(=O)-N bond; 0.425; 0.342
CN(C=O)C[Si](C)(C)C + OO = CN(C[Si](C)(C)C)C(=O)O + O: oxidation of the C(=O)-H group with hydrogen peroxide; -3.537; -3.489
CN(C=O)C[Si](C)(C)C + ClCl = CN(C=O)C[Si](C)(C)CCl + Cl: chlorination of a saturated carbon; -1.146; -1.118